# Reaction thermochemistry (computed, isolated molecules, 298.15 K, from a machine-learned potential, ±3 kJ/mol)

| reaction | type | heat of reaction (kJ/mol) |
| --- | --- | --- |
| CS(=O)(=O)c1cccc(NC(=O)CN)c1 + C -> CC(=O)Nc1cccc(S(C)(=O)=O)c1 + CN | exchange of groups with methane | 31 |
| CS(=O)(=O)c1cccc(NC(=O)CN)c1 + O[N+](=O)[O-] -> CS(=O)(=O)c1cc(NC(=O)CN)ccc1[N+](=O)[O-] + O | nitration of the aromatic ring with nitric acid | -99 |
| CS(=O)(=O)c1cccc(NC(=O)CN)c1 + O -> CS(=O)(=O)c1cccc(N)c1 + NCC(=O)O | hydrolysis of the C(=O)-N bond | 16 |
| CS(=O)(=O)c1cccc(NC(=O)CN)c1 + ClCl -> CS(=O)(=O)c1cccc(NC(=O)CN)c1Cl + Cl | chlorination of the aromatic ring | -107 |
| C#CC1CC(S(C)(=O)=O)CCC1CN + C -> C#C + CC1CC(S(C)(=O)=O)CCC1CN | exchange of groups with methane | 33 |
| C#CC1CC(S(C)(=O)=O)CCC1CN + C -> C#CC1CC(S(C)(=O)=O)CCC1C + CN | exchange of groups with methane | 19 |
| C#CC1CC(S(C)(=O)=O)CCC1CN + [H][H] -> C=CC1CC(S(C)(=O)=O)CCC1CN | hydrogenation of the C#C bond to C=C | -162 |
| C#CC1CC(S(C)(=O)=O)CCC1CN + ClCl -> C#CC1CC(Cl)(S(C)(=O)=O)CCC1CN + Cl | chlorination of a saturated carbon | -117 |
| C[Si](C)(C)C(O)CCO -> C=CC(O)[Si](C)(C)C + O | loss of water | 35 |
| C[Si](C)(C)C(O)CCO + C -> CCC(O)[Si](C)(C)C + CO | exchange of groups with methane | 32 |
| C[Si](C)(C)C(O)CCO -> C[Si](C)(C)C(O)CC=O + [H][H] | loss of hydrogen from the alcohol | 67 |
| C[Si](C)(C)C(O)CCO -> C[Si](C)(C)C(=O)CCO + [H][H] | loss of hydrogen from the alcohol | 68 |
| O=CCO[SiH2]CCO + OO -> O=C(O)CO[SiH2]CCO + O | oxidation of the C(=O)-H group with hydrogen peroxide | -371 |
| O=CCO[SiH2]CCO + ClCl -> O=CCO[SiH2]C(Cl)CO + Cl | chlorination of a saturated carbon | -120 |
| O=CCO[SiH2]CCO + C -> CC[SiH2]OCC=O + CO | exchange of groups with methane | 33 |
| O=CCO[SiH2]CCO + CN -> CN=CCO[SiH2]CCO + O | imine formation with methylamine | -14 |
| CS(=O)(=O)CC(N)CS + C -> CCS(C)(=O)=O + NCCS | exchange of groups with methane | 26 |
| CS(=O)(=O)CC(N)CS + ClCl -> CS(=O)(=O)CC(N)(Cl)CS + Cl | chlorination of a saturated carbon | -132 |
| CS(=O)(=O)CC(N)CS + C -> CC(N)CS + CS(C)(=O)=O | exchange of groups with methane | 14 |
| CS(=O)(=O)CC(N)CS + ClCl -> CS(=O)(=O)CC(N)C(S)Cl + Cl | chlorination of a saturated carbon | -121 |
| CC(C)(C)CNCBr + C -> CC + CC(C)CNCBr | exchange of groups with methane | 21 |
| CC(C)(C)CNCBr + ClCl -> CC(C)(CCl)CNCBr + Cl | chlorination of a saturated carbon | -122 |
| CC(C)(C)CNCBr + C -> CC(C)C + CCNCBr | exchange of groups with methane | 21 |
| CC(C)(C)CNCBr + N -> CC(C)(C)CNCN + Br | exchange of bromine for amino | 34 |
| CSC1CCN(c2ccccc2)C1 + ClCl -> CSC1CN(c2ccccc2)CC1Cl + Cl | chlorination of a saturated carbon | -124 |
| CSC1CCN(c2ccccc2)C1 + O[N+](=O)[O-] -> CSC1CCN(c2ccccc2[N+](=O)[O-])C1 + O | nitration of the aromatic ring with nitric acid | -113 |
| CSC1CCN(c2ccccc2)C1 + ClCl -> CSC1CC(Cl)N(c2ccccc2)C1 + Cl | chlorination of a saturated carbon | -149 |
| CSC1CCN(c2ccccc2)C1 + ClCl -> CSC1CCN(c2ccc(Cl)cc2)C1 + Cl | chlorination of the aromatic ring | -123 |